Calculated reaction enthalpies from bond strengths (gas phase, 298.15 K, bond dissociation enthalpies in kJ/mol, ±1.9 kJ/mol)

FCC1C=CC1 + chlorine (ClCl) -> hydrogen chloride (Cl) + FCC1C=CC1Cl: ΔH -126.9 kJ/mol
  broken: H-C in FCC1C=CC1 381.4, Cl-Cl in chlorine (ClCl) 242.0
  formed: H-Cl in hydrogen chloride (Cl) 431.1, C-Cl in FCC1C=CC1Cl 319.2